**Enthalpies of isomers, computed (isolated molecules, 298.15 K)**

C10H10ClNO2 (±3 kJ/mol):

| isomer | enthalpy above the lowest of these (kJ/mol) |
| --- | --- |
| Nc1ccc(CC(=O)/C=C(\O)Cl)cc1 | 0 |
| COC(=O)c1cc(Cl)nc(C2CC2)c1 | 55 |

C6H7FO (±0.8 kJ/mol):

| isomer | enthalpy above the lowest of these (kJ/mol) |
| --- | --- |
| C#C[C@H]1C[C@H](F)CO1 | 0 |
| C#C[C@H]1C[C@@H](F)CO1 | 2 |

C15H12N4O (±4 kJ/mol):

| isomer | enthalpy above the lowest of these (kJ/mol) |
| --- | --- |
| O=C(Nc1ccccc1)Nc1nncc2ccccc12 | 0 |
| O=C(Nc1ccnnc1)Nc1cccc2ccccc12 | 37 |
| C=Cc1cccc2c(OCc3nccnn3)cncc12 | 245 |

C16H23ClN2O4S (±1.4 kJ/mol):

| isomer | enthalpy above the lowest of these (kJ/mol) |
| --- | --- |
| O=C[C@H]1C[C@H]2C[C@H](Cl)C[C@@]2(C(=O)O)[C@@H](C(=O)N[C@H]2CCCNC2)S1 | 0 |
| O=C[C@H]1C[C@H]2C[C@@H](Cl)C[C@@]2(C(=O)O)[C@H](C(=O)N[C@@H]2CCCNC2)S1 | 2 |
| O=C[C@H]1C[C@H]2C[C@@H](Cl)C[C@]2(C(=O)O)[C@H](C(=O)N[C@H]2CCCNC2)S1 | 10 |
| O=C[C@H]1C[C@H]2C[C@@H](Cl)C[C@]2(C(=O)O)[C@@H](C(=O)N[C@@H]2CCCNC2)S1 | 17 |

C6H11N (±0.7 kJ/mol):

| isomer | enthalpy above the lowest of these (kJ/mol) |
| --- | --- |
| C=C(C)C/C=N/C | 0 |
| C=C(C)C/C=N\C | 16 |

C21H24OS (±4 kJ/mol):

| isomer | enthalpy above the lowest of these (kJ/mol) |
| --- | --- |
| O[C@H](c1ccc2ccccc2c1)[C@@H]1CCC[C@@H]2[C@H]1C[C@H]1CS[C@H]12 | 0 |
| C=Cc1ccc(CC[C@H]2CCCOC2)c(Sc2ccccc2)c1 | 78 |

C13H15NO2 (±1.1 kJ/mol):

| isomer | enthalpy above the lowest of these (kJ/mol) |
| --- | --- |
| C=C(C)[C@H]1NC(=O)[C@H]1c1ccc(OC)cc1 | 0 |
| C=C(C)[C@H]1NC(=O)[C@@H]1c1ccc(OC)cc1 | 1 |

C7H13NO2 (±0.8 kJ/mol):

| isomer | enthalpy above the lowest of these (kJ/mol) |
| --- | --- |
| C[C@@H]1CC[C@@H]([N+](=O)[O-])CC1 | 0 |
| C[C@@H]1CC[C@H]([N+](=O)[O-])CC1 | 7 |